Calculated conformers of CO[C@]1(/C=N/O)C[C@H]2CCC[C@@H](S(C)(=O)=O)[C@]2(CO)C1 (gas phase, atoms numbered as in the SMILES, hydrogens last, machine-learned potential, ±0.1 kcal/mol)

conformer: shape | energy above the lowest (kcal/mol)
- 1: C1-O2-C3-C4 -66°; O2-C3-C4-N5 134°; C4-N5-O6-H25 178°; C11-C12-S13-C14 56°; C12-C17-C18-O19 -84°; C7 on C8 equatorial; S13 on C12 equatorial; C18 on C17 axial; C20 on C17 equatorial; hydrogen bond O19-H···N5 2.01 Å | 0.00
- 2: C1-O2-C3-C4 56°; O2-C3-C4-N5 -132°; C4-N5-O6-H25 179°; C11-C12-S13-C14 -65°; C12-C17-C18-O19 48°; C7 on C8 equatorial; S13 on C12 equatorial; C18 on C17 axial; C20 on C17 equatorial; hydrogen bond O19-H···O16 2.03 Å | 1.41
- 3: C1-O2-C3-C4 -58°; O2-C3-C4-N5 -121°; C4-N5-O6-H25 178°; C11-C12-S13-C14 179°; C12-C17-C18-O19 -80°; C7 on C8 equatorial; S13 on C12 equatorial; C18 on C17 axial; C20 on C17 equatorial; hydrogen bond O19-H···O16 1.91 Å | 2.52
- 4: C1-O2-C3-C4 -64°; O2-C3-C4-N5 -19°; C4-N5-O6-H25 -179°; C11-C12-S13-C14 -57°; C12-C17-C18-O19 -90°; C7 on C8 equatorial; S13 on C12 equatorial; C18 on C17 axial; C20 on C17 equatorial; hydrogen bond O19-H···O15 1.97 Å | 3.10
- 5: C1-O2-C3-C4 -59°; O2-C3-C4-N5 -121°; C4-N5-O6-H25 180°; C11-C12-S13-C14 -65°; C12-C17-C18-O19 48°; C7 on C8 equatorial; S13 on C12 equatorial; C18 on C17 axial; C20 on C17 equatorial; hydrogen bond O19-H···O15 2.03 Å | 3.34